# Computed vibrations of CC(=O)Oc1ccc(-c2ccc(Cl)cc2)[nH]1, C12H10ClNO2 (isolated molecules, harmonic)

Frequencies (harmonic, cm-1): 30, 40, 55, 65, 72, 95, 152, 194, 246, 281, 303, 346, 364, 381, 413, 471, 513, 516, 567, 601, 602, 631, 642, 686, 724, 742, 759, 775, 833, 840, 851, 930, 942, 960, 979, 1010, 1032, 1049, 1056, 1071, 1078, 1122, 1125, 1200, 1240, 1253, 1282, 1300, 1326, 1339, 1408, 1414, 1458, 1480, 1487, 1490, 1513, 1554, 1611, 1629, 1655, 1794, 3068, 3144, 3180, 3186, 3192, 3212, 3214, 3253, 3274, 3652
Zero-point energy: 5.328 eV
Entropy at 298.15 K (vibrations below 60 cm^-1 counted as 60): 511.0 J/(mol K)
Rotational constants (GHz): 1.354, 0.183, 0.163